Conformers (calculated, isolated molecules, atoms numbered as in the SMILES, hydrogens last, machine-learned potential, ±0.1 kcal/mol)

CSCC[C@H](Cl)[C@@H]1CO1:

conformer: shape, relative energy (kcal/mol)
1: C1-S2-C3-C4 100°; S2-C3-C4-C5 -62°; C3-C4-C5-Cl6 -64°; C4-C5-C7-C8 -91°, 0.00
2: C1-S2-C3-C4 66°; S2-C3-C4-C5 59°; C3-C4-C5-Cl6 -176°; C4-C5-C7-C8 -96°, 0.06
3: C1-S2-C3-C4 176°; S2-C3-C4-C5 -65°; C3-C4-C5-Cl6 -64°; C4-C5-C7-C8 -92°, 0.28
4: C1-S2-C3-C4 72°; S2-C3-C4-C5 -179°; C3-C4-C5-Cl6 -69°; C4-C5-C7-C8 23°, 0.35
5: C1-S2-C3-C4 177°; S2-C3-C4-C5 62°; C3-C4-C5-Cl6 -177°; C4-C5-C7-C8 -95°, 0.52

C/C(=C/CC#N)C(N)=O:

1: C2-C3-C4-C5 -180°; C1-C2-C7-N8 -1°; C2-C7-N8-H16 -179°, 0.00
2: C2-C3-C4-C5 -93°; C1-C2-C7-N8 -133°; C2-C7-N8-H16 173°, 0.34

CC(=O)CC[C@H](Cc1ccccc1)NC(C)=O:

1: C1-C2-C4-C5 180°; C2-C4-C5-C6 -87°; C4-C5-C6-C7 -176°; C5-C6-C7-C8 68°; C6-C7-C8-C9 -106°; hydrogen bond N14-H···O3 2.10 Å, 0.00
2: C1-C2-C4-C5 -162°; C2-C4-C5-C6 66°; C4-C5-C6-C7 -173°; C5-C6-C7-C8 -180°; C6-C7-C8-C9 -64°, 0.17
3: C1-C2-C4-C5 -179°; C2-C4-C5-C6 -180°; C4-C5-C6-C7 -175°; C5-C6-C7-C8 -177°; C6-C7-C8-C9 134°, 2.66
4: C1-C2-C4-C5 -174°; C2-C4-C5-C6 -178°; C4-C5-C6-C7 -174°; C5-C6-C7-C8 63°; C6-C7-C8-C9 -105°, 3.04
5: C1-C2-C4-C5 -84°; C2-C4-C5-C6 -72°; C4-C5-C6-C7 76°; C5-C6-C7-C8 51°; C6-C7-C8-C9 57°, 3.89

COCCCCC(C)=O:

1: C1-O2-C3-C4 -179°; O2-C3-C4-C5 63°; C3-C4-C5-C6 -179°; C4-C5-C6-C7 -70°; C5-C6-C7-C8 169°, 0.00
2: C1-O2-C3-C4 178°; O2-C3-C4-C5 73°; C3-C4-C5-C6 -61°; C4-C5-C6-C7 -59°; C5-C6-C7-C8 153°, 0.20
3: C1-O2-C3-C4 179°; O2-C3-C4-C5 54°; C3-C4-C5-C6 52°; C4-C5-C6-C7 63°; C5-C6-C7-C8 -167°, 0.47
4: C1-O2-C3-C4 178°; O2-C3-C4-C5 -64°; C3-C4-C5-C6 177°; C4-C5-C6-C7 178°; C5-C6-C7-C8 175°, 0.62
5: C1-O2-C3-C4 65°; O2-C3-C4-C5 53°; C3-C4-C5-C6 -176°; C4-C5-C6-C7 71°; C5-C6-C7-C8 -174°, 0.72

ClCSSCc1ccncc1:

1: Cl1-C2-S3-S4 77°; C2-S3-S4-C5 -89°; S3-S4-C5-C6 -57°; S4-C5-C6-C7 -75°, 0.00
2: Cl1-C2-S3-S4 -67°; C2-S3-S4-C5 -90°; S3-S4-C5-C6 62°; S4-C5-C6-C7 70°, 0.14
3: Cl1-C2-S3-S4 -179°; C2-S3-S4-C5 -91°; S3-S4-C5-C6 61°; S4-C5-C6-C7 -100°, 0.60
4: Cl1-C2-S3-S4 73°; C2-S3-S4-C5 -92°; S3-S4-C5-C6 -179°; S4-C5-C6-C7 -90°, 0.81
5: Cl1-C2-S3-S4 69°; C2-S3-S4-C5 87°; S3-S4-C5-C6 62°; S4-C5-C6-C7 -106°, 2.06

OCC/C=C(/OC(F)(F)F)C1CC1:

1: H14-O1-C2-C3 -62°; O1-C2-C3-C4 63°; C2-C3-C4-C5 -107°; C4-C5-O6-C7 -102°; C5-O6-C7-F8 60°, 0.00
2: H14-O1-C2-C3 -61°; O1-C2-C3-C4 61°; C2-C3-C4-C5 -117°; C4-C5-O6-C7 0°; C5-O6-C7-F8 -61°, 0.16
3: H14-O1-C2-C3 175°; O1-C2-C3-C4 -63°; C2-C3-C4-C5 -129°; C4-C5-O6-C7 -91°; C5-O6-C7-F8 -174°, 0.92
4: H14-O1-C2-C3 -169°; O1-C2-C3-C4 68°; C2-C3-C4-C5 -97°; C4-C5-O6-C7 -96°; C5-O6-C7-F8 66°, 1.16